**Conformers (computed, gas phase, atoms numbered as in the SMILES, hydrogens last, from a machine-learned potential, ±0.4 kJ/mol)**

**O=[N+]([O-])c1ccc(/C=N\Cc2ccncc2)cc1**

conformer: shape, ΔE (kJ/mol)
1: O1-N2-C4-C5 180°; C6-C7-C8-N9 -135°; C8-N9-C10-C11 -104°; N9-C10-C11-C12 -12°, 0.00
2: O1-N2-C4-C5 -179°; C6-C7-C8-N9 -135°; C8-N9-C10-C11 -105°; N9-C10-C11-C12 -29°, 0.22
3: O1-N2-C4-C5 -180°; C6-C7-C8-N9 -44°; C8-N9-C10-C11 -145°; N9-C10-C11-C12 160°, 2.54
4: O1-N2-C4-C5 0°; C6-C7-C8-N9 137°; C8-N9-C10-C11 -144°; N9-C10-C11-C12 -31°, 2.59

**O=[N+]([O-])c1ccc(C/N=C/B(O)O)cc1**

1: O1-N2-C4-C5 0°; C6-C7-C8-N9 -72°; C7-C8-N9-C10 -121°; N9-C10-B11-O12 179°; C10-B11-O12-H21 180°, 0.00
2: O1-N2-C4-C5 2°; C6-C7-C8-N9 -119°; C7-C8-N9-C10 121°; N9-C10-B11-O12 1°; C10-B11-O12-H21 0°; hydrogen bond O12-H···N9 2.29 Å, 12.16
3: O1-N2-C4-C5 0°; C6-C7-C8-N9 -30°; C7-C8-N9-C10 -127°; N9-C10-B11-O12 -179°; C10-B11-O12-H21 179°, 29.16

**O=[N+]([O-])c1ccc(C/N=C/C(F)(F)F)cc1**

1: O1-N2-C4-C5 -180°; C6-C7-C8-N9 142°; C7-C8-N9-C10 -127°; N9-C10-C11-F12 -122°, 0.00
2: O1-N2-C4-C5 -180°; C6-C7-C8-N9 8°; C7-C8-N9-C10 -128°; N9-C10-C11-F12 2°, 1.09
3: O1-N2-C4-C5 180°; C6-C7-C8-N9 91°; C7-C8-N9-C10 -180°; N9-C10-C11-F12 121°, 11.01

**O=[N+]([O-])c1ccc(C/N=C\C2CCC2)cc1**

1: O1-N2-C4-C5 -179°; C6-C7-C8-N9 140°; C7-C8-N9-C10 -70°; N9-C10-C11-C12 -155°, 0.00
2: O1-N2-C4-C5 1°; C6-C7-C8-N9 -40°; C7-C8-N9-C10 -69°; N9-C10-C11-C12 -156°, 0.03
3: O1-N2-C4-C5 -1°; C6-C7-C8-N9 28°; C7-C8-N9-C10 106°; N9-C10-C11-C12 -67°, 0.98
4: O1-N2-C4-C5 -178°; C6-C7-C8-N9 20°; C7-C8-N9-C10 102°; N9-C10-C11-C12 -171°, 1.06